**Electron affinities of radicals (calculated, isolated molecules, 298.15 K, ±0.02 eV)**

| radical | anion | electron affinity (eV) |
| --- | --- | --- |
| COCC(C)[CH]C(N)=O | COCC(C)[CH-]C(N)=O | 1.617 |
| COCC(C)CC([NH])=O | COCC(C)CC([NH-])=O | 2.927 |
| N#C[CH]C1C=CC(CC#N)C=C1 | N#C[CH-]C1C=CC(CC#N)C=C1 | 2.012 |
| [O]C(=O)Cc1cccc(CCl)c1 | O=C([O-])Cc1cccc(CCl)c1 | 3.698 |
| O=C(O)[CH]c1cccc(CCl)c1 | O=C(O)[CH-]c1cccc(CCl)c1 | 2.279 |